Calculated vibrations (gas phase, harmonic)

**O=C(COC(F)(F)F)[N+](=O)[O-], C3H2F3NO4**

Harmonic vibrations (cm^-1): 36, 48, 63, 82, 203, 248, 282, 357, 390, 448, 466, 513, 612, 627, 648, 691, 767, 854, 873, 1028, 1039, 1142, 1207, 1237, 1324, 1333, 1356, 1411, 1469, 1632, 1918, 3094, 3151
Zero-point energy: 43.7 kcal/mol
Entropy at 298.15 K (vibrations below 60 cm^-1 counted as 60): 422.5 J/(mol K)
Rotational constants (GHz): 2.687, 0.585, 0.538

**CCC/C=C/S(C)(=O)=O, C6H12O2S**

Harmonic vibrations (cm^-1): 30, 63, 105, 110, 178, 215, 240, 279, 320, 323, 353, 412, 447, 519, 547, 748, 787, 800, 816, 884, 913, 973, 985, 992, 1007, 1080, 1105, 1149, 1174, 1226, 1281, 1294, 1321, 1352, 1368, 1375, 1380, 1424, 1462, 1463, 1488, 1498, 1509, 1514, 1689, 3033, 3038, 3040, 3061, 3078, 3086, 3114, 3124, 3157, 3165, 3177, 3186
Zero-point energy: 110.7 kcal/mol
Entropy at 298.15 K (vibrations below 60 cm^-1 counted as 60): 429.8 J/(mol K)
Rotational constants (GHz): 2.913, 0.660, 0.623

**CCC/C=C\S(C)(=O)=O, C6H12O2S**

Harmonic vibrations (cm^-1): 31, 47, 87, 144, 198, 223, 249, 265, 281, 341, 380, 429, 469, 546, 594, 713, 734, 760, 823, 891, 911, 974, 975, 999, 1004, 1067, 1121, 1130, 1173, 1236, 1286, 1303, 1338, 1351, 1370, 1384, 1399, 1418, 1459, 1462, 1493, 1500, 1508, 1514, 1672, 3035, 3036, 3040, 3058, 3087, 3111, 3121, 3122, 3142, 3164, 3174, 3201
Zero-point energy: 110.9 kcal/mol
Entropy at 298.15 K (vibrations below 60 cm^-1 counted as 60): 427.2 J/(mol K)
Rotational constants (GHz): 2.748, 0.755, 0.713

**C=C(C)C(=S)Cc1ccc(N)cc1, C11H13NS**

Harmonic vibrations (cm^-1): 27, 38, 67, 81, 151, 205, 236, 267, 271, 318, 342, 377, 410, 416, 436, 483, 485, 523, 598, 636, 648, 676, 719, 746, 802, 830, 837, 860, 894, 941, 949, 967, 977, 1022, 1034, 1069, 1084, 1103, 1145, 1178, 1201, 1222, 1256, 1306, 1315, 1340, 1355, 1362, 1414, 1445, 1470, 1480, 1487, 1502, 1557, 1633, 1650, 1657, 1675, 3047, 3052, 3104, 3117, 3134, 3160, 3162, 3169, 3180, 3186, 3256, 3565, 3667
Zero-point energy: 134.3 kcal/mol
Entropy at 298.15 K (vibrations below 60 cm^-1 counted as 60): 472.0 J/(mol K)
Rotational constants (GHz): 1.380, 0.376, 0.348

**C#C[C@]1(C)CCC[C@H](O)[C@H]1S(=O)(=O)NCC, C11H19NO3S**

Harmonic vibrations (cm^-1): 21, 48, 71, 101, 128, 143, 170, 176, 203, 215, 248, 263, 272, 292, 303, 317, 369, 380, 386, 420, 446, 454, 465, 525, 540, 548, 566, 579, 594, 642, 654, 662, 766, 776, 813, 860, 880, 886, 918, 952, 960, 972, 998, 1039, 1064, 1094, 1098, 1118, 1134, 1144, 1153, 1167, 1187, 1195, 1212, 1250, 1268, 1292, 1310, 1315, 1327, 1364, 1373, 1376, 1388, 1393, 1400, 1422, 1426, 1456, 1470, 1486, 1493, 1499, 1502, 1507, 1508, 1518, 1523, 2156, 3002, 3024, 3033, 3039, 3044, 3045, 3050, 3058, 3088, 3094, 3103, 3112, 3132, 3137, 3140, 3175, 3453, 3549, 3732
Zero-point energy: 186.7 kcal/mol
Entropy at 298.15 K (vibrations below 60 cm^-1 counted as 60): 538.0 J/(mol K)
Rotational constants (GHz): 0.676, 0.430, 0.338

**C#C[C@]1(C)CCC[C@@H](O)[C@H]1S(=O)(=O)NCC, C11H19NO3S**

Harmonic vibrations (cm^-1): 37, 55, 64, 105, 120, 134, 176, 196, 210, 239, 250, 270, 280, 296, 306, 327, 361, 365, 378, 397, 425, 454, 500, 518, 539, 546, 559, 568, 596, 648, 656, 658, 725, 766, 806, 854, 874, 884, 915, 930, 956, 967, 986, 1057, 1068, 1093, 1099, 1125, 1133, 1141, 1160, 1166, 1181, 1193, 1224, 1248, 1278, 1288, 1312, 1315, 1339, 1356, 1376, 1379, 1393, 1393, 1407, 1409, 1424, 1456, 1476, 1490, 1497, 1501, 1503, 1506, 1509, 1520, 1525, 2163, 3012, 3034, 3036, 3039, 3046, 3054, 3056, 3060, 3089, 3102, 3110, 3118, 3120, 3128, 3133, 3142, 3460, 3584, 3754
Zero-point energy: 186.8 kcal/mol
Entropy at 298.15 K (vibrations below 60 cm^-1 counted as 60): 537.9 J/(mol K)
Rotational constants (GHz): 0.699, 0.397, 0.349